Geometry (calculated, isolated molecules, Å, at the energy minimum)

16
C5H6FNO2S
H -1.908 -0.568 -1.088
O 2.511 -0.272 -0.475
C -1.899 -0.850 1.081
C -1.384 -0.594 -0.151
H 1.207 -0.528 1.950
H 1.255 2.204 -0.501
S 1.238 -0.074 -1.104
C 1.058 1.655 -1.418
H -1.063 -1.026 3.002
N -0.918 -0.838 2.027
O 0.902 -0.763 -2.314
H 0.054 1.846 -1.786
H 1.795 1.899 -2.180
F -3.140 -1.106 1.460
C 0.016 -0.415 0.079
C 0.276 -0.570 1.416
SMILES: CS(=O)(=O)c1c[nH]c(F)c1